**Isomers (calculated, gas phase, 298.15 K)**

**C11H14N2 (±1 kJ/mol)**

| isomer | relative enthalpy (kJ/mol) |
| --- | --- |
| N[C@H]1C=CCC[C@@H]1c1ccncc1 | 0.0 |
| N[C@H]1C=CCC[C@H]1c1ccncc1 | 3.0 |

**C13H20S (±1 kJ/mol)**

| isomer | relative enthalpy (kJ/mol) |
| --- | --- |
| C[C@H](c1ccccc1)[C@H](S)C(C)(C)C | 0.0 |
| C[C@H](c1ccccc1)[C@@H](S)C(C)(C)C | 0.2 |

**C8H11BrO2 (±0.9 kJ/mol)**

| isomer | relative enthalpy (kJ/mol) |
| --- | --- |
| C=C(CO/C=C\Br)CC(C)=O | 0.0 |
| C=C(CO/C=C/Br)CC(C)=O | 5.3 |

**C15H21NS (±3 kJ/mol)**

| isomer | relative enthalpy (kJ/mol) |
| --- | --- |
| C=C[C@H](S/C=C/c1ccc(N)cc1)C(C)(C)C | 0.0 |
| C=C[C@H](S/C=C/C(C)(C)C)c1ccc(N)cc1 | 9.4 |

**C14H13N (±1 kJ/mol)**

| isomer | relative enthalpy (kJ/mol) |
| --- | --- |
| C/C(=C/c1ccncc1)c1ccccc1 | 0.0 |
| C/C(=C\c1ccncc1)c1ccccc1 | 1.7 |

**C10H21N (±0.9 kJ/mol)**

| isomer | relative enthalpy (kJ/mol) |
| --- | --- |
| CC(C)(C)[C@H]1CCCC[C@H]1N | 0.0 |
| CC(C)(C)[C@H]1CCCC[C@@H]1N | 1.2 |

**C6H8N4O3 (±1 kJ/mol)**

| isomer | relative enthalpy (kJ/mol) |
| --- | --- |
| OCc1nncc(CO/C=N/O)n1 | 0.0 |
| OCc1nncc(CO/C=N\O)n1 | 10.0 |

**C9H10N6OS (±1.1 kJ/mol)**

| isomer | relative enthalpy (kJ/mol) |
| --- | --- |
| O/N=C/c1cnnnc1CCCc1ncsn1 | 0.0 |
| O/N=C\c1cnnnc1CCCc1ncsn1 | 8.1 |